Computed electron affinities of radicals (gas phase, 298.15 K, machine-learned potential, ±0.5 kcal/mol)

radical,anion,electron affinity (kcal/mol)
C=CSC(C=C)C[O],C=CSC(C=C)C[O-],55.5